Computed conformers (isolated molecules, atoms numbered as in the SMILES, hydrogens last, ±0.004 eV)

**CO[C@H]1CS[C@H]2CN[C@@H](C)CC[C@H]12**

conformer	shape	energy above the lowest (eV)
1	C1-O2-C3-C4 74°	0.000
2	C1-O2-C3-C4 69°	0.033
3	C1-O2-C3-C4 -71°	0.091
4	C1-O2-C3-C4 71°	0.137

**CO[C@H]1CS[C@H]2CN[C@@H](C)CC[C@@H]12**

conformer	shape	energy above the lowest (eV)
1	C1-O2-C3-C4 169°	0.000
2	C1-O2-C3-C4 69°	0.008
3	C1-O2-C3-C4 169°	0.079
4	C1-O2-C3-C4 70°	0.082
5	C1-O2-C3-C4 170°	0.136

**CO[C@H]1CS[C@H]2NCC[C@@H]2[C@@]1(/N=N/c1ncns1)S(C)(=O)=O**

conformer	shape	energy above the lowest (eV)
1	C1-O2-C3-C4 85°; C10-C11-N12-N13 -110°; N12-N13-C14-N15 -179°; C10-C11-S19-C20 -165°	0.000
2	C1-O2-C3-C4 85°; C10-C11-N12-N13 -113°; N12-N13-C14-N15 -180°; C10-C11-S19-C20 -165°	0.054
3	C1-O2-C3-C4 91°; C10-C11-N12-N13 -169°; N12-N13-C14-N15 -24°; C10-C11-S19-C20 39°; O2 on C3 axial; N7 on C6 equatorial; C9 on C10 equatorial; N12 on C11 axial; S19 on C11 equatorial	0.076
4	C1-O2-C3-C4 92°; C10-C11-N12-N13 -141°; N12-N13-C14-N15 27°; C10-C11-S19-C20 -88°; O2 on C3 axial; N7 on C6 equatorial; C9 on C10 equatorial; N12 on C11 axial; S19 on C11 equatorial	0.091
5	C1-O2-C3-C4 58°; C10-C11-N12-N13 172°; N12-N13-C14-N15 -40°; C10-C11-S19-C20 153°; O2 on C3 axial; N7 on C6 equatorial; C9 on C10 equatorial; N12 on C11 axial; S19 on C11 equatorial	0.143

**CO[C@H]1CS[C@H]2OC[C@H](C#N)C[C@H]2C1**

conformer	shape	energy above the lowest (eV)
1	C1-O2-C3-C4 77°	0.000
2	C1-O2-C3-C4 173°	0.004
3	C1-O2-C3-C4 -56°	0.056
4	C1-O2-C3-C4 77°	0.132
5	C1-O2-C3-C4 157°	0.149

**CO[C@H]1CS[C@H]2OC[C@H](C#N)C[C@@H]2C1**

conformer	shape	energy above the lowest (eV)
1	C1-O2-C3-C4 60°; O2 on C3 axial; O7 on C6 equatorial; C12 on C13 equatorial; S5 on C6 equatorial; C10 on C9 equatorial; C14 on C13 equatorial	0.000
2	C1-O2-C3-C4 164°; O2 on C3 axial; O7 on C6 equatorial; C12 on C13 equatorial; S5 on C6 equatorial; C10 on C9 equatorial; C14 on C13 equatorial	0.045
3	C1-O2-C3-C4 67°	0.108
4	C1-O2-C3-C4 158°	0.109

**CO[C@H]1CS[C@H]2OC[C@@H](C#N)C[C@H]2C1**

conformer	shape	energy above the lowest (eV)
1	C1-O2-C3-C4 77°; O2 on C3 equatorial; O7 on C6 axial; C12 on C13 equatorial; S5 on C6 equatorial; C10 on C9 axial; C14 on C13 axial	0.000
2	C1-O2-C3-C4 163°; O2 on C3 equatorial; O7 on C6 axial; C12 on C13 equatorial; S5 on C6 equatorial; C10 on C9 axial; C14 on C13 axial	0.008
3	C1-O2-C3-C4 -69°; O2 on C3 equatorial; O7 on C6 axial; C12 on C13 equatorial; S5 on C6 equatorial; C10 on C9 axial; C14 on C13 axial	0.055
4	C1-O2-C3-C4 171°	0.187
5	C1-O2-C3-C4 75°	0.203